Conformers of CO[C@@H](C)[C@@H](CO)CNc1c[nH]nn1 (computed, isolated molecules, atoms numbered as in the SMILES, hydrogens last, machine-learned potential, ±0.004 eV):

conformer: shape, energy above the lowest (eV)
1: C1-O2-C3-C4 154°; O2-C3-C5-C6 165°; C3-C5-C6-O7 70°; C5-C6-O7-H25 83°; C3-C5-C8-N9 165°; hydrogen bond O7-H···N14 1.97 Å, 0.000
2: C1-O2-C3-C4 77°; O2-C3-C5-C6 -53°; C3-C5-C6-O7 73°; C5-C6-O7-H25 -51°; C3-C5-C8-N9 65°; hydrogen bond O7-H···O2 1.96 Å, 0.010
3: C1-O2-C3-C4 77°; O2-C3-C5-C6 42°; C3-C5-C6-O7 -78°; C5-C6-O7-H25 55°; C3-C5-C8-N9 -67°; hydrogen bond O7-H···O2 1.95 Å, 0.086
4: C1-O2-C3-C4 67°; O2-C3-C5-C6 38°; C3-C5-C6-O7 174°; C5-C6-O7-H25 177°; C3-C5-C8-N9 156°; hydrogen bond N9-H···O7 2.16 Å, 0.086
5: C1-O2-C3-C4 84°; O2-C3-C5-C6 63°; C3-C5-C6-O7 71°; C5-C6-O7-H25 78°; C3-C5-C8-N9 -157°, 0.100